Geometry (calculated, gas phase, Å, at the energy minimum)

32
C10H15ClFNO4
C 0.098 -1.440 1.158
H -2.241 -0.355 -1.172
H -2.328 -0.985 2.549
H 3.195 -2.195 1.818
C 0.335 0.065 -0.818
C 0.283 2.111 -2.948
O 0.677 1.077 -0.264
H 0.028 -0.842 3.215
C 1.195 0.929 -2.799
C -2.226 0.364 0.875
C -0.269 -0.442 2.247
C -0.450 -1.080 -0.223
H 2.088 1.248 -2.269
O 0.557 -0.152 -2.134
C -1.757 -0.104 2.248
O 1.971 3.305 -3.625
F -0.996 1.904 -2.662
H -2.505 -1.600 0.040
O 1.453 -1.641 0.984
C 2.215 -1.878 2.159
H 2.101 4.222 -3.873
Cl -0.681 -3.053 1.611
H -3.297 0.570 0.895
H -0.307 -1.943 -0.870
H 2.315 -0.971 2.754
H -1.722 1.297 0.614
H 1.765 -2.669 2.758
H -1.941 0.669 2.995
H 0.315 0.457 2.046
N 0.593 3.270 -3.344
H 1.473 0.555 -3.781
C -1.938 -0.696 -0.182

Structure: CO[C@@]1(Cl)CCCC[C@H]1C(=O)OC/C(F)=N\O

18
C5H10ClNO
C -0.028 -0.108 0.549
O -0.326 0.573 1.686
H -1.321 0.494 -1.103
H -1.837 1.799 0.958
Cl -1.119 -1.720 0.545
C -1.647 1.089 1.764
H 1.605 -1.023 1.309
N 1.320 -0.456 0.524
H 2.673 -0.808 -1.038
H 0.098 -0.953 -2.340
H 1.445 -2.071 -0.841
H 1.188 0.425 -2.406
C 0.658 -0.245 -1.735
C -0.280 0.538 -0.803
H -2.376 0.281 1.723
C 1.629 -0.995 -0.797
H -1.710 1.601 2.718
H 0.028 1.580 -0.714

Structure: CO[C@@]1(Cl)CCCN1

27
C8H14ClNO3
C -1.708 -2.034 0.912
H 3.280 -1.029 -0.520
H -2.284 -1.858 3.077
H -2.628 -0.145 1.112
O -1.935 -3.075 1.486
H -0.594 0.949 2.166
O 1.217 -1.094 -0.353
H -1.389 -2.007 -0.138
N -0.310 0.497 0.132
O -2.158 -0.905 2.969
C -0.533 0.082 1.505
C 0.867 0.878 -1.820
H 0.380 0.161 -2.483
H 0.301 -0.532 1.840
C -0.716 1.849 -0.234
Cl 2.313 1.199 0.512
H -0.378 2.562 0.524
C 0.929 0.233 -0.448
H 0.586 3.011 -1.523
H 2.474 -2.589 -0.825
C -0.018 2.110 -1.583
H -0.735 2.238 -2.390
C -1.835 -0.709 1.623
H 2.403 -1.302 -2.048
C 2.423 -1.517 -0.980
H 1.848 1.121 -2.213
H -1.801 1.906 -0.299

Structure: CO[C@@]1(Cl)CCCN1C[C@H](O)C=O

21
C6H12ClNO
O 0.011 0.135 1.590
N -0.475 -1.902 -0.380
H 1.485 0.316 -2.113
H 1.223 0.866 3.014
C 0.816 1.200 2.066
H 1.770 -0.218 -0.461
H 0.455 1.915 -0.446
H -0.401 -1.246 -2.340
C 0.994 -0.059 -1.214
C -0.017 0.969 -0.709
C -1.435 -0.927 0.107
H -0.748 1.186 -1.489
H 1.637 1.420 1.382
C 0.294 -1.384 -1.507
H 0.156 -2.140 0.376
H -2.175 -0.739 -0.671
H 1.015 -2.142 -1.811
Cl -2.101 1.574 0.923
H -1.947 -1.319 0.984
H 0.218 2.098 2.222
C -0.776 0.397 0.478

Structure: CO[C@@]1(Cl)CCCNC1

46
C14H25ClFN3O2
H 1.853 -0.669 0.990
C 0.052 -0.489 1.873
H -3.133 2.358 -0.948
C -0.086 0.770 -1.212
H -1.891 4.293 -1.516
C 2.171 0.987 -1.620
H -2.085 -2.298 -1.139
C 0.264 0.398 3.099
H -0.253 0.525 -2.265
H 2.756 -0.271 -3.994
H -0.160 -2.679 1.787
O -0.269 -1.610 -0.631
H -1.353 -1.264 -2.360
H -0.477 3.472 -1.435
C -1.432 1.109 -0.614
F 1.516 -2.123 2.740
H -1.302 1.403 0.430
H 3.042 1.259 -1.033
C 1.824 -0.521 -1.460
N 0.978 -0.198 0.792
H 1.128 1.990 -0.210
O 1.430 -1.141 -2.633
C -0.601 -1.805 3.772
C 0.557 -0.476 -0.558
C -2.113 2.269 -1.327
N 0.985 1.762 -1.189
H -3.145 -0.013 -1.360
C -2.282 -0.187 -0.713
C -0.476 -0.329 4.233
H 1.334 0.447 3.305
H 1.893 -1.739 -4.490
H -0.200 -2.517 4.490
N -1.418 3.523 -1.063
H -0.089 1.414 2.932
C 0.160 -1.891 2.464
H -1.465 0.102 4.387
H -0.972 -0.378 1.521
H 0.058 -0.247 5.176
Cl 3.206 -1.437 -0.726
C -1.516 -1.383 -1.286
H -2.678 -0.454 0.267
H 2.379 1.195 -2.668
C 2.398 -1.247 -3.665
H -1.643 -2.072 3.592
H -2.188 2.016 -2.395
H 3.243 -1.851 -3.339

Structure: CO[C@@]1(Cl)CN[C@@H]2[C@@H](CN)CCO[C@]21N[C@@H]1CCC[C@@H]1F

46
C14H25ClFN3O2
Cl 1.943 2.441 0.413
H -0.655 2.082 0.697
H 0.508 -3.470 0.604
H 4.458 0.409 2.663
C -1.083 1.519 -0.133
C -2.522 1.131 0.234
C 0.663 -0.090 0.535
H -3.033 3.699 -1.693
C 2.583 0.096 -0.843
O 2.757 0.257 1.609
H -4.312 2.285 -0.262
C -0.608 -1.270 2.169
F -1.679 1.769 -2.408
H 0.536 -3.577 -1.721
N -0.736 -1.916 -2.128
H 1.778 -1.742 1.095
C -3.306 2.449 0.119
H -1.132 -3.726 -1.184
C 1.185 -1.499 0.210
H 0.082 -1.461 -2.518
H -2.886 0.406 -0.496
N -0.179 0.446 -0.497
C -1.085 -2.096 0.978
H -0.402 3.052 -1.541
C -2.472 3.352 -0.828
H 3.669 0.127 -0.877
H 4.247 1.693 1.455
C 2.040 0.635 0.490
H 0.052 -1.880 2.796
H -1.772 -1.509 0.370
H -1.641 -2.953 1.362
H 4.724 0.053 0.948
H -3.406 2.920 1.096
H -1.454 -0.958 2.779
H -2.586 0.684 1.224
H -1.301 -2.246 -2.897
H 2.187 0.707 -1.648
H 2.825 -1.949 -0.926
H -2.098 4.230 -0.302
C 4.125 0.629 1.654
C 0.096 -2.578 0.122
H -0.656 -0.275 -1.027
C -1.299 2.500 -1.272
C -0.301 -3.024 -1.283
N 2.060 -1.289 -0.952
O 0.084 -0.065 1.817

Structure: CO[C@@]1(Cl)CN[C@@H]2[C@H](CN)CCO[C@]21N[C@@H]1CCC[C@@H]1F